A relaxed molecule: calculated positions (Å); atoms in the order of the SMILES, hydrogens last

CC(C)C[SiH2][SiH3]

20
CC(C)C[SiH2][SiH3]
C -0.234 -1.374 -1.121
C -0.715 -0.656 0.133
C -2.064 -1.204 0.581
C -0.792 0.860 -0.082
Si 0.840 1.703 -0.491
Si 2.538 0.927 0.907
H 0.762 -1.047 -1.422
H -0.913 -1.182 -1.954
H -0.194 -2.452 -0.961
H 0.008 -0.850 0.933
H -2.014 -2.280 0.754
H -2.395 -0.726 1.502
H -2.821 -1.020 -0.183
H -1.183 1.338 0.821
H -1.511 1.079 -0.878
H 1.242 1.466 -1.896
H 0.700 3.166 -0.314
H 3.801 1.654 0.658
H 2.165 1.113 2.327
H 2.782 -0.514 0.685